# Enthalpies of isomers of C13H24N3O4PS, computed (gas phase, 298.15 K, machine-learned potential, ±0.3 kcal/mol)

| isomer | relative enthalpy (kcal/mol) |
| --- | --- |
| CC(=O)N(C(N)=O)[C@]1(OC[P@](C)[C@H](S)CCC=O)CN[C@H]1C | 0.0 |
| CC(=O)N(C(N)=O)[C@]1(OC[P@](C)[C@@H](S)CCC=O)CN[C@@H]1C | 1.7 |
| CC(=O)N(C(N)=O)[C@]1(OC[P@](C)[C@H](S)CCC=O)CN[C@@H]1C | 1.8 |
| CC(=O)N(C(N)=O)[C@]1(OC[P@@](C)[C@H](S)CCC=O)CN[C@@H]1C | 2.3 |